Conformers of Cc1ccc(-c2ccc(OC(F)(F)F)s2)cc1 (calculated, gas phase, atoms numbered as in the SMILES, hydrogens last, from a machine-learned potential, ±0.1 kcal/mol)

conformer  shape                                                     ΔE (kcal/mol)
1          C4-C5-C6-C7 -177°; C8-C9-O10-C11 89°; C9-O10-C11-F12 60°  0.00
2          C4-C5-C6-C7 150°; C8-C9-O10-C11 10°; C9-O10-C11-F12 59°   0.75